Computed bond lengths and angles of N#Cc1conc1OC(=O)[C@H]1C[C@H](B(O)O)CO1 (isolated molecules, atoms numbered as in the SMILES, hydrogens last)

bond: length (Å)
- N1#C2: 1.157
- C2-C3: 1.415
- C3:C4: 1.357
- C4:O5: 1.331
- O5:N6: 1.396
- N6:C7: 1.299
- C7-O8: 1.351
- O8-C9: 1.395
- C9=O10: 1.190
- C9-C11: 1.514
- C11-C12: 1.532
- C12-C13: 1.537
- C13-B14: 1.587
- B14-O15: 1.364
- B14-O16: 1.354
- C13-C17: 1.521
- C17-O18: 1.443
- C7:C3: 1.428
- O18-C11: 1.401

angle: value (degrees)
- N1-C2-C3: 175.5
- C2-C3-C4: 130.7
- C2-C3-C7: 126.4
- C4-C3-C7: 102.9
- C3-C4-O5: 110.1
- C4-O5-N6: 109.8
- O5-N6-C7: 104.8
- N6-C7-O8: 121.3
- N6-C7-C3: 112.5
- O8-C7-C3: 126.1
- C7-O8-C9: 114.6
- O8-C9-O10: 122.3
- O8-C9-C11: 109.3
- O10-C9-C11: 128.3